Computed effects of one substituent (gas phase, 298.15 K, machine-learned potential, ±2 kJ/mol)

Bond dissociation enthalpy:

| substituent | molecule | product | bond dissociation enthalpy (kJ/mol) |
| --- | --- | --- | --- |
| tert-butyl | CCCNS(=O)(=O)CC(C)(C)C | CCC[N]S(=O)(=O)CC(C)(C)C + [H] | 415 |
| dimethylamino | CCCNS(=O)(=O)CN(C)C | CCC[N]S(=O)(=O)CN(C)C + [H] | 418 |
| vinyl | C=CCS(=O)(=O)NCCC | C=CCS(=O)(=O)[N]CCC + [H] | 419 |
| formyl | CCCNS(=O)(=O)CC=O | CCC[N]S(=O)(=O)CC=O + [H] | 422 |
| hydroxy | CCCNS(=O)(=O)CO | CCC[N]S(=O)(=O)CO + [H] | 424 |
| cyano | CCCNS(=O)(=O)CC#N | CCC[N]S(=O)(=O)CC#N + [H] | 426 |
| acetamido | CCCNS(=O)(=O)CNC(C)=O | CCC[N]S(=O)(=O)CNC(C)=O + [H] | 429 |
| methylsulfonyl | CCCNS(=O)(=O)CS(C)(=O)=O | CCC[N]S(=O)(=O)CS(C)(=O)=O + [H] | 438 |

Deprotonation enthalpy:

| substituent | molecule | product | deprotonation enthalpy (kJ/mol) |
| --- | --- | --- | --- |
| carboxy | O=C(O)CC(=O)OCCl | O=C(O)[CH-]C(=O)OCCl | 1368 |
| nitro | O=C(C[N+](=O)[O-])OCCl | O=C([CH-][N+](=O)[O-])OCCl | 1379 |
| acetyl | CC(=O)CC(=O)OCCl | CC(=O)[CH-]C(=O)OCCl | 1395 |
| dimethylphosphoryl | CP(C)(=O)CC(=O)OCCl | CP(C)(=O)[CH-]C(=O)OCCl | 1417 |
| ethynyl | C#CCC(=O)OCCl | C#C[CH-]C(=O)OCCl | 1445 |
| mercapto | O=C(CS)OCCl | O=C([CH-]S)OCCl | 1457 |
| aminomethyl | NCCC(=O)OCCl | NC[CH-]C(=O)OCCl | 1498 |
| cyclopropyl | O=C(CC1CC1)OCCl | O=C([CH-]C1CC1)OCCl | 1510 |